Geometry and vibrations, computed (gas phase, Å, at the energy minimum):

**O=C(CCl)C(=O)c1ccccc1, C9H7ClO2**

Harmonic vibrations (cm^-1): 29, 34, 71, 134, 139, 161, 267, 322, 359, 407, 433, 474, 546, 619, 624, 696, 709, 730, 779, 841, 863, 910, 956, 976, 999, 1016, 1017, 1048, 1106, 1134, 1177, 1199, 1218, 1277, 1328, 1345, 1360, 1462, 1485, 1530, 1629, 1648, 1723, 1773, 3110, 3187, 3190, 3198, 3205, 3213, 3219
Zero-point energy: 3.774 eV
Entropy at 298.15 K (vibrations below 60 cm^-1 counted as 60): 437.2 J/(mol K)
Rotational constants (GHz): 1.542, 0.477, 0.463

19
O=C(CCl)C(=O)c1ccccc1
O 0.858 -0.020 2.576
C 1.519 0.292 1.615
C 3.025 0.199 1.594
Cl 3.471 -0.923 0.282
C 0.882 0.918 0.370
O 1.410 1.930 -0.045
C -0.337 0.326 -0.220
C -0.983 1.029 -1.241
C -2.102 0.488 -1.852
C -2.577 -0.760 -1.452
C -1.935 -1.463 -0.440
C -0.816 -0.921 0.182
H 3.468 1.163 1.366
H 3.384 -0.202 2.534
H -0.589 1.990 -1.539
H -2.603 1.031 -2.640
H -3.448 -1.183 -1.933
H -2.305 -2.430 -0.132
H -0.324 -1.466 0.974

**C#CCn1nnc(F)n1, C4H3FN4**

Harmonic vibrations (cm^-1): 44, 80, 215, 286, 306, 363, 472, 506, 661, 673, 695, 720, 751, 824, 970, 973, 1043, 1103, 1202, 1241, 1370, 1389, 1417, 1466, 1476, 1600, 2194, 3091, 3147, 3462
Zero-point energy: 2.091 eV
Entropy at 298.15 K (vibrations below 60 cm^-1 counted as 60): 364.9 J/(mol K)
Rotational constants (GHz): 4.170, 1.025, 0.912

12
C#CCn1nnc(F)n1
C -2.062 1.755 0.905
C -1.599 0.679 0.633
C -1.043 -0.631 0.311
N 0.293 -0.532 -0.250
N 0.534 -0.740 -1.528
N 1.822 -0.533 -1.698
C 2.271 -0.204 -0.485
F 3.522 0.076 -0.252
N 1.357 -0.186 0.464
H -2.465 2.708 1.145
H -1.642 -1.136 -0.443
H -0.986 -1.254 1.200

**CC[C@H](Br)c1ccc(C#N)cc1, C10H10BrN**

Harmonic vibrations (cm^-1): 34, 52, 103, 117, 140, 167, 197, 252, 273, 310, 378, 406, 463, 501, 549, 563, 644, 678, 714, 755, 799, 842, 853, 861, 927, 976, 991, 1039, 1048, 1099, 1114, 1138, 1199, 1205, 1222, 1241, 1272, 1319, 1336, 1358, 1386, 1417, 1447, 1495, 1506, 1513, 1547, 1614, 1660, 2281, 3040, 3057, 3094, 3107, 3121, 3127, 3186, 3191, 3211, 3212
Zero-point energy: 4.733 eV
Entropy at 298.15 K (vibrations below 60 cm^-1 counted as 60): 457.3 J/(mol K)
Rotational constants (GHz): 1.315, 0.334, 0.297

22
CC[C@H](Br)c1ccc(C#N)cc1
C 0.103 0.622 2.631
C 1.294 1.076 1.796
C 1.648 0.050 0.730
Br 3.280 0.629 -0.200
C 0.561 -0.194 -0.273
C 0.031 -1.473 -0.420
C -1.010 -1.714 -1.308
C -1.527 -0.662 -2.061
C -2.603 -0.898 -2.979
N -3.474 -1.086 -3.719
C -0.999 0.625 -1.925
C 0.038 0.852 -1.037
H 0.305 -0.337 3.109
H -0.791 0.511 2.019
H -0.109 1.348 3.414
H 2.167 1.227 2.430
H 1.082 2.032 1.316
H 1.933 -0.891 1.195
H 0.433 -2.289 0.165
H -1.420 -2.707 -1.419
H -1.402 1.433 -2.518
H 0.458 1.844 -0.947

**C1CC[C@H]2CCCCC[C@]23CCCN[C@H]3CC1, C16H29N**

Harmonic vibrations (cm^-1): 94, 116, 123, 138, 160, 180, 213, 244, 256, 277, 299, 318, 324, 341, 352, 397, 401, 427, 442, 454, 502, 525, 547, 559, 602, 641, 697, 744, 767, 780, 793, 808, 828, 858, 879, 887, 892, 913, 927, 939, 956, 960, 982, 989, 1004, 1028, 1048, 1061, 1070, 1093, 1095, 1103, 1110, 1126, 1147, 1149, 1156, 1171, 1184, 1191, 1204, 1222, 1225, 1236, 1262, 1265, 1281, 1288, 1301, 1308, 1314, 1322, 1324, 1348, 1352, 1359, 1372, 1376, 1382, 1389, 1391, 1393, 1396, 1402, 1404, 1409, 1414, 1416, 1420, 1479, 1483, 1488, 1489, 1491, 1493, 1494, 1499, 1505, 1506, 1511, 1513, 1520, 1542, 2911, 2924, 2992, 3000, 3010, 3013, 3020, 3022, 3027, 3032, 3034, 3040, 3041, 3042, 3043, 3049, 3052, 3058, 3063, 3070, 3074, 3076, 3078, 3085, 3091, 3113, 3120, 3144, 3528
Zero-point energy: 11.828 eV
Entropy at 298.15 K (vibrations below 60 cm^-1 counted as 60): 494.6 J/(mol K)
Rotational constants (GHz): 0.581, 0.486, 0.320

46
C1CC[C@H]2CCCCC[C@]23CCCN[C@H]3CC1
C 0.609 -3.136 -0.804
C 1.153 -2.260 -1.925
C 0.798 -0.773 -1.857
C 1.117 -0.083 -0.510
C 2.049 1.107 -0.797
C 1.433 2.271 -1.577
C 0.616 3.233 -0.718
C -0.780 2.746 -0.285
C -1.071 1.242 -0.335
C -0.105 0.283 0.388
C 0.445 0.908 1.689
C -0.599 1.130 2.777
C -1.324 -0.165 3.069
N -1.895 -0.646 1.823
C -0.875 -1.003 0.831
C -1.574 -1.806 -0.278
C -0.907 -3.141 -0.633
H 0.931 -4.163 -0.988
H 1.078 -2.848 0.139
H 0.810 -2.653 -2.886
H 2.243 -2.356 -1.928
H -0.241 -0.633 -2.143
H 1.371 -0.277 -2.643
H 1.715 -0.787 0.082
H 2.486 1.494 0.125
H 2.885 0.705 -1.375
H 0.828 1.896 -2.407
H 2.248 2.839 -2.032
H 1.214 3.481 0.162
H 0.496 4.171 -1.262
H -0.984 3.124 0.718
H -1.526 3.215 -0.930
H -2.067 1.092 0.085
H -1.140 0.948 -1.384
H 0.944 1.849 1.476
H 1.214 0.232 2.082
H -0.115 1.509 3.679
H -1.332 1.873 2.458
H -2.128 -0.013 3.790
H -0.612 -0.887 3.502
H -2.470 -1.459 1.998
H -0.119 -1.650 1.310
H -2.587 -2.031 0.064
H -1.717 -1.194 -1.163
H -1.143 -3.858 0.158
H -1.370 -3.530 -1.543

**C#C[P@H]CC(F)(F)F, C4H4F3P**

Harmonic vibrations (cm^-1): 38, 87, 95, 171, 270, 334, 360, 376, 539, 542, 643, 644, 668, 702, 713, 790, 862, 893, 963, 1095, 1162, 1263, 1295, 1340, 1466, 2099, 2422, 3088, 3152, 3451
Zero-point energy: 1.954 eV
Entropy at 298.15 K (vibrations below 60 cm^-1 counted as 60): 388.2 J/(mol K)
Rotational constants (GHz): 4.001, 0.841, 0.800

12
C#C[P@H]CC(F)(F)F
C -1.362 -2.710 -1.042
C -1.083 -1.825 -0.265
P -0.841 -0.481 0.856
C 0.289 0.519 -0.233
C 0.764 1.774 0.443
F 1.411 1.505 1.586
F -0.246 2.596 0.746
F 1.610 2.457 -0.337
H -1.597 -3.495 -1.719
H 0.167 -1.097 1.626
H -0.272 0.810 -1.119
H 1.159 -0.054 -0.543

**COc1nnsc1[Si](C)(C)C/C=C/c1cccnn1, C12H16N4OSSi**

Harmonic vibrations (cm^-1): 15, 26, 44, 50, 81, 94, 101, 121, 128, 148, 152, 166, 181, 187, 201, 204, 235, 252, 269, 314, 339, 368, 373, 383, 439, 472, 529, 547, 616, 635, 640, 664, 685, 695, 703, 716, 740, 762, 766, 801, 812, 834, 852, 865, 874, 884, 950, 963, 990, 1008, 1036, 1050, 1066, 1067, 1117, 1124, 1142, 1168, 1176, 1183, 1210, 1211, 1246, 1252, 1291, 1296, 1327, 1351, 1365, 1422, 1449, 1457, 1461, 1464, 1467, 1468, 1473, 1493, 1507, 1540, 1590, 1625, 1697, 3022, 3028, 3032, 3051, 3079, 3111, 3114, 3116, 3130, 3130, 3147, 3170, 3177, 3189, 3198, 3213
Zero-point energy: 7.289 eV
Entropy at 298.15 K (vibrations below 60 cm^-1 counted as 60): 619.2 J/(mol K)
Rotational constants (GHz): 0.519, 0.226, 0.195

35
COc1nnsc1[Si](C)(C)C/C=C/c1cccnn1
C -0.532 2.560 -0.740
O -0.946 1.190 -0.777
C -0.426 0.444 -1.758
N 0.330 1.001 -2.741
N 0.749 0.138 -3.612
S 0.211 -1.395 -3.234
C -0.621 -0.926 -1.843
Si -1.474 -2.060 -0.630
C -1.806 -3.688 -1.475
C -3.039 -1.260 -0.026
C -0.270 -2.317 0.802
C 0.157 -1.006 1.359
C 1.338 -0.430 1.101
C 1.693 0.928 1.516
C 2.955 1.456 1.213
C 3.218 2.751 1.593
C 2.202 3.436 2.254
N 1.015 2.897 2.527
N 0.761 1.647 2.158
H -0.966 2.964 0.167
H 0.553 2.629 -0.699
H -0.893 3.090 -1.619
H -0.886 -4.136 -1.855
H -2.255 -4.395 -0.776
H -2.492 -3.562 -2.313
H -3.523 -1.887 0.724
H -3.741 -1.111 -0.847
H -2.827 -0.288 0.416
H -0.773 -2.925 1.559
H 0.589 -2.883 0.431
H -0.564 -0.440 1.937
H 2.085 -0.961 0.519
H 3.685 0.853 0.691
H 4.167 3.226 1.391
H 2.326 4.457 2.584